**Calculated reaction thermochemistry (gas phase, 298.15 K, from a machine-learned potential, ±3 kJ/mol)**

reaction                                                                                           type                                             heat of reaction (kJ/mol)  ΔG (kJ/mol)  log10 K
C=Cc1cccnc1OS(C)(=O)=O + hydrogen bromide, Br ⇌ CC(Br)c1cccnc1OS(C)(=O)=O                          addition of hydrogen bromide to the C=C bond     -71.6                      -24.6        4.3
C=Cc1cccnc1OS(C)(=O)=O + methane, C ⇌ ethylene, C=C + Cc1cccnc1OS(C)(=O)=O                         exchange of groups with methane                  21.4                       17.4         -3.0
C=Cc1ncccc1-c1ccccc1 + nitric acid, O[N+](=O)[O-] ⇌ C=Cc1ncc([N+](=O)[O-])cc1-c1ccccc1 + water, O  nitration of the aromatic ring with nitric acid  -118.2                     -113.5       19.9
C=Cc1ncccc1-c1ccccc1 + bromine, BrBr ⇌ BrCC(Br)c1ncccc1-c1ccccc1                                   addition of bromine to the C=C bond              -118.4                     -68.8        12.1
C=Cc1ncccc1Br + nitric acid, O[N+](=O)[O-] ⇌ C=Cc1ncc([N+](=O)[O-])cc1Br + water, O                nitration of the aromatic ring with nitric acid  -114.7                     -109.3       19.1
C=Cc1ncccc1Br + hydrogen chloride, Cl ⇌ CC(Cl)c1ncccc1Br                                           addition of hydrogen chloride to the C=C bond    -57.4                      -11.7        2.1
C=Cc1ncccc1C(C)=O + water, O ⇌ CC(=O)c1cccnc1C(C)O                                                 addition of water to the C=C bond                -53.1                      -3.5         0.6
C=Cc1ncccc1C(C)=O + chlorine, ClCl ⇌ C=Cc1ncc(Cl)cc1C(C)=O + hydrogen chloride, Cl                 chlorination of the aromatic ring                -118.0                     -116.2       20.4